Calculated positions (Å) and forces (kJ/mol/Å, ±0.9), distorted molecules. Atoms in the order of the SMILES, hydrogens last

O=C1N[C@H]([N+](=O)[O-])[C@@H]1C(F)(F)F

Energy above the relaxed shape: 71.2 kJ/mol

atom	x (Å)	y (Å)	z (Å)	Fx (kJ/mol/Å)	Fy (kJ/mol/Å)	Fz (kJ/mol/Å)
O1	-2.213	1.493	0.562	28.8	-31.1	11.6
C2	-1.094	1.142	0.361	38.0	158.8	-131.1
N3	-0.053	1.736	-0.475	-68.5	-939.0	829.0
C4	0.871	0.607	-0.097	-36.6	138.3	-98.4
N5	1.258	-0.230	-1.297	-2.4	5.5	-7.0
O6	2.018	-1.152	-1.058	-0.9	-2.8	2.5
O7	0.828	0.098	-2.386	7.1	-8.0	6.9
C8	-0.182	-0.013	0.859	13.0	98.9	-67.8
C9	-0.699	-1.410	0.618	-10.3	-6.3	-12.7
F10	0.199	-2.333	0.956	-0.7	6.5	1.0
F11	-1.789	-1.610	1.355	3.3	1.1	-0.9
F12	-1.025	-1.601	-0.662	1.3	0.6	5.8
H13	-0.019	2.389	-1.071	34.5	573.5	-538.7
H14	1.819	0.892	0.350	-5.5	-0.6	2.0
H15	0.087	0.081	1.907	-1.1	4.4	-2.4

C=C[C@H](OC/C=C/Cl)c1ccncc1

Energy above the relaxed shape: 98.0 kJ/mol

atom	x (Å)	y (Å)	z (Å)	Fx (kJ/mol/Å)	Fy (kJ/mol/Å)	Fz (kJ/mol/Å)
C1	1.292	0.047	2.684	-1.1	0.2	-1.3
C2	0.937	0.734	1.600	1.2	4.8	2.4
C3	0.367	0.093	0.369	-97.4	44.8	20.5
O4	1.171	0.380	-0.768	-116.3	-56.4	106.3
C5	2.231	-0.480	-0.675	476.5	357.9	-477.5
C6	2.180	-1.763	-1.330	-106.6	-141.0	30.7
C7	1.038	-2.196	-1.850	-13.7	-29.2	-25.9
Cl8	0.847	-3.800	-2.457	2.6	1.4	-16.8
C9	-1.027	0.601	0.092	-7.0	-2.4	13.8
C10	-2.070	0.273	0.954	-4.5	2.4	-2.7
C11	-3.342	0.759	0.689	2.8	-0.9	0.8
N12	-3.636	1.543	-0.353	0.6	0.2	-1.1
C13	-2.628	1.854	-1.169	2.0	0.8	-1.1
C14	-1.318	1.414	-0.996	-1.0	-0.6	0.7
H15	1.689	0.536	3.562	-0.6	0.5	-0.3
H16	1.185	-1.030	2.721	0.5	0.2	0.0
H17	1.046	1.812	1.560	-1.1	-2.5	0.3
H18	0.316	-0.990	0.526	-1.2	0.8	-2.8
H19	3.049	0.178	-1.458	-149.0	-168.6	181.3
H20	2.830	-0.408	0.187	10.8	-24.9	158.7
H21	3.035	-2.425	-1.281	3.8	16.8	5.5
H22	0.152	-1.585	-1.936	-0.6	-3.3	7.4
H23	-1.898	-0.351	1.820	0.6	-0.6	1.4
H24	-4.167	0.511	1.343	-1.4	-0.5	0.9
H25	-2.877	2.491	-2.009	0.2	-1.0	0.9
H26	-0.545	1.694	-1.694	-0.2	0.9	-2.2

CC(=O)N/N=C\C=C/C(F)F

Energy above the relaxed shape: 136.0 kJ/mol

atom	x (Å)	y (Å)	z (Å)	Fx (kJ/mol/Å)	Fy (kJ/mol/Å)	Fz (kJ/mol/Å)
C1	2.473	-2.526	1.012	79.0	99.5	-85.5
C2	1.056	-2.503	1.211	-463.1	-143.0	165.3
O3	0.315	-3.349	1.772	226.7	52.8	-58.4
N4	0.310	-1.459	0.755	-315.9	275.2	-60.9
N5	0.827	-0.383	0.073	161.9	-232.4	75.9
C6	0.136	0.615	-0.296	170.0	-32.2	-16.2
C7	-1.209	0.810	-0.030	-93.7	382.3	-262.8
C8	-1.902	1.841	-0.593	-53.6	-107.1	38.4
C9	-1.330	2.882	-1.495	-796.5	99.1	97.2
F10	-2.191	2.918	-2.680	189.7	-10.4	182.3
F11	-1.587	4.084	-0.853	70.3	-56.1	-75.0
H12	2.938	-1.646	1.455	7.3	-16.6	6.1
H13	2.838	-3.437	1.375	69.6	-105.1	58.8
H14	2.628	-2.457	-0.058	29.8	2.5	-21.6
H15	-0.783	-1.481	1.002	332.4	-34.2	-57.5
H16	0.759	1.294	-0.865	-39.7	30.6	2.6
H17	-1.741	0.196	0.553	-162.5	-219.9	204.5
H18	-2.997	1.895	-0.396	102.2	30.6	-27.6
H19	-0.398	2.800	-1.755	485.8	-15.4	-165.6